Computed conformers of NC(=O)C[C@H](CC=O)C1CCC1 (gas phase, atoms numbered as in the SMILES, hydrogens last, ±0.1 kcal/mol):

conformer: shape, energy above the lowest (kcal/mol)
- 1: H13-N1-C2-O3 -169°; N1-C2-C4-C5 -94°; C2-C4-C5-C6 63°; C4-C5-C6-C7 61°; C5-C6-C7-O8 -94°; hydrogen bond N1-H···O8 2.11 Å, 0.00
- 2: H13-N1-C2-O3 178°; N1-C2-C4-C5 158°; C2-C4-C5-C6 -60°; C4-C5-C6-C7 -60°; C5-C6-C7-O8 3°, 1.54
- 3: H13-N1-C2-O3 168°; N1-C2-C4-C5 81°; C2-C4-C5-C6 -147°; C4-C5-C6-C7 70°; C5-C6-C7-O8 0°, 2.16
- 4: H13-N1-C2-O3 -3°; N1-C2-C4-C5 -91°; C2-C4-C5-C6 63°; C4-C5-C6-C7 62°; C5-C6-C7-O8 -95°; hydrogen bond N1-H···O8 2.14 Å, 2.19